# Computed enthalpies of isomers (gas phase, 298.15 K)

## C11H10O3S (±0.03 eV)

isomer: ΔH relative to the lowest isomer listed (eV)
CS(=O)(=O)c1ccc2cccc(O)c2c1: 0.000
CS(=O)(=O)c1cccc2ccc(O)cc12: 0.021
C=C/C=C(\CC(=O)O)C(=O)c1cccs1: 0.554
C=Cc1cc2ccc(S(C)(=O)=O)cc2o1: 0.948
C#Cc1cccc(C(=O)CS(C)(=O)=O)c1: 1.999
C#CCC(=O)c1cccc(S(C)(=O)=O)c1: 2.159

## C7H13NOS (±0.02 eV)

C1CS[C@H]2CNCO[C@@H]2C1: 0.000
CSN1CCC(C=O)CC1: 0.600
CN(C)[C@H]1C=C([S@](C)=O)C1: 2.672

## C14H19ClN6OS (±0.04 eV)

C=C([C@H]1CCSN1)[C@@](C(=O)c1cnn[nH]1)(N(C)C#N)C(C)(C)Cl: 0.000
C#Cn1nc(OC)nc1N(CC(C)(C)CNC)c1ncc(Cl)s1: 0.291

## C13H13BClF2NO3S (±0.014 eV)

O=CN1[C@H](C(F)F)C[C@H]2SCc3c(B(O)O)ccc(Cl)c3[C@H]21: 0.000
O=CN1[C@H](C(F)F)C[C@@H]2SCc3c(B(O)O)ccc(Cl)c3[C@@H]21: 0.077
O=CN1[C@H](C(F)F)C[C@@H]2SCc3c(B(O)O)ccc(Cl)c3[C@H]21: 0.295
O=CN1[C@H](C(F)F)C[C@H]2SCc3c(B(O)O)ccc(Cl)c3[C@@H]21: 0.310

## C11H19NO (±0.01 eV)

C1CN[C@H]2[C@@H](C1)C[C@H]1CCCO[C@H]12: 0.000
C1CN[C@H]2[C@H](C1)C[C@H]1CCCO[C@H]12: 0.033
C1CN[C@H]2[C@@H](C1)C[C@H]1CCCO[C@@H]12: 0.057
C1CN[C@H]2[C@H](C1)C[C@@H]1CCCO[C@H]12: 0.358

## C10H16N2 (±0.01 eV)

C=C[C@H](C#CC)N/C=C\N(C)C: 0.000
C=C[C@H](C#CC)N/C=C/N(C)C: 0.055